Calculated geometry of C[C@H]1CC[C@H]2[C@H]3CCS[C@H]3S[C@@H]2C1, C11H18S2 (isolated molecules, Å, at the energy minimum)

31
C[C@H]1CC[C@H]2[C@H]3CCS[C@H]3S[C@@H]2C1 C11H18S2
H -1.1196 3.2485 -1.8936
H -0.3568 -0.3980 -1.2531
H -0.2408 1.4136 2.0026
C 0.6548 2.1647 -1.2924
H 1.6227 0.1067 0.9803
H -1.3959 1.5241 -1.6927
H -1.2273 1.1057 0.5839
H -2.0147 -1.0351 1.6843
H 1.4632 2.5470 0.6653
H -1.5331 -3.2952 2.4808
H 0.2951 -1.3427 2.3625
C 0.1007 -1.3451 1.2866
C -0.6739 2.2641 -2.0374
C 1.3709 0.8312 -1.5610
S 1.4753 -1.9172 -1.0080
C -1.3757 -1.6651 1.0642
H -1.6452 -1.5037 0.0193
S -0.1375 -3.9751 0.6282
C -1.5509 -3.1349 1.4033
H 1.8109 -2.7141 1.2205
H 1.4249 0.6481 -2.6359
H -2.4676 -3.5576 0.9987
C 0.5896 -0.0521 0.6474
H -0.0896 3.3122 0.3775
C 0.4786 2.3943 0.2147
C -0.1968 1.2204 0.9286
H 1.3006 2.9602 -1.6730
H 2.3967 0.8786 -1.1866
C 0.6543 -0.3055 -0.8524
C 0.9178 -2.4893 0.6446
H -0.5308 2.1115 -3.1073

Rotational constants (GHz): 1.280, 0.417, 0.364